Heats of reaction, computed (gas phase, 298.15 K, ±3 kJ/mol)

reaction	type	heat of reaction (kJ/mol)
C#Cc1cscc1C=C + Br ⇌ C#Cc1cscc1CCBr	addition of hydrogen bromide to the C=C bond	-68
C#Cc1cscc1C=C + BrBr ⇌ C#Cc1cscc1C(Br)CBr	addition of bromine to the C=C bond	-111